Tautomeric equilibria, calculated (isolated molecules, 298.15 K, ±0.02 eV)

| tautomer A | tautomer B | ΔH (A to B) (eV) | ΔG (A to B) (eV) | B at equilibrium (%) |
| --- | --- | --- | --- | --- |
| NCc1nc(C(N)=O)cs1 | N=C(O)c1csc(CN)n1 | 0.579 | 0.588 | <1 |
| O=C=CC=CCO | OC#CC=CCO | 1.361 | 1.318 | <1 |
| COC(=O)CC=NCc1ccccc1 | COC(=O)C=CNCc1ccccc1 | -0.268 | -0.237 | >99 |
| COC(=O)CC=NCc1ccccc1 | COC(O)=CC=NCc1ccccc1 | 0.406 | 0.466 | <1 |
| Sc1ccccc1S | S=C1C=CCC=C1S | 0.891 | 0.884 | <1 |
| Sc1ccccc1S | S=C1C=CCCC1=S | 1.309 | 1.305 | <1 |
| Sc1ccccc1S | S=C1CC=CC=C1S | 1.008 | 0.988 | <1 |
| Sc1ccccc1S | S=C1CC=CCC1=S | 1.532 | 1.527 | <1 |
| O=CC1CCCCC1C1CC1 | OC=C1CCCCC1C1CC1 | 0.360 | 0.375 | <1 |
| Cc1ccc(C2C=C(O)C2)cc1 | Cc1ccc(C2CC(=O)C2)cc1 | -0.611 | -0.614 | >99 |
| CC(CCF)C(=O)OO | CC(CCF)=C(O)OO | 1.127 | 1.092 | <1 |
| NC(=O)c1cc(C2CC2)on1 | N=C(O)c1cc(C2CC2)on1 | 0.549 | 0.579 | <1 |
| O=Cc1csc(Cc2ccccc2)n1 | O=CC1=CSC(=Cc2ccccc2)N1 | 0.650 | 0.644 | <1 |
| CCC(Cl)C(C)=O | CCC(Cl)=C(C)O | 0.297 | 0.311 | <1 |
| CCC(Cl)C(C)=O | C=C(O)C(Cl)CC | 0.440 | 0.471 | <1 |
| NCC1CCC(C=O)C(Cl)C1 | NCC1CCC(=CO)C(Cl)C1 | 0.306 | 0.306 | <1 |
| C=CC=C(C(=O)CC(=O)O)c1ccco1 | C=CC=C(C(=O)C=C(O)O)c1ccco1 | 0.240 | 0.277 | <1 |
| C=CC=C(C(=O)CC(=O)O)c1ccco1 | C=CC=C(C(O)=CC(=O)O)c1ccco1 | -0.111 | -0.081 | 96 |